**Isomers (calculated, isolated molecules, 298.15 K)**

C5H5NO2 (±0.4 kcal/mol):

isomer: relative enthalpy (kcal/mol)
N#CCC(=C=O)CO: 23.3
N#C[C@@H]1C[C@H]1C(=O)O: 0.0
CC#C/C=C/[N+](=O)[O-]: 99.9

C8H7BN2O2 (±0.6 kcal/mol):

OB(O)c1cccc2ncncc12: 7.8
OB(O)c1cc2ccccc2nn1: 25.2
OB(O)c1ccnc2cccnc12: 1.5
OB(O)c1cccc2cncnc12: 0.0

C10H18O (±0.2 kcal/mol):

C1CC[C@@H]2CCOC[C@@H]2CC1: 1.1
C1CC[C@@H]2CCOC[C@H]2CC1: 0.0

C12H13FO (±0.2 kcal/mol):

C=C(CO/C=C\CF)c1ccccc1: 0.9
C=C(CO/C=C/CF)c1ccccc1: 0.0